# Molecules heated until they break, 1.5 ps at each temperature, calculated

SMILES	first breaks at (K)	bonds broken	pieces
[N-]=[N+]=NC1COC(NO)COC(C23CC(NN[SiH3])(C2)C3)CO1	2500	C–C, C–O and N=N	C10H21N3O4Si, CHN and N2 (nitrogen)
CC(C)(c1cc(C(F)(F)OO[SiH2]S)c2ccc3c(C#CC(=O)F)ccc4ccc1c2c43)C12CC(O)(C1)C2	3200	2 C–C, C–F, O–O and Si–H	C28H20F3O3 and SiH3SO
SC1COCCOC(S)CO1	4000	2 C–C, C–H, 2 C–O and S–H	C3H7O2S, CH3, CH2O and CS
O=C([SiH2][SiH3])[SiH]([SiH3])C(=O)[SiH2][SiH3]	3200	4 C–Si, 2 Si–H and Si–Si	H9Si4, H5Si2 and 2 CO (carbon monoxide)
COC(OC)(OC)OC	4000	C–H and 2 C–O	C3H6O3, CH3, CH2O and H
ONSc1ccsc1SNO	3200	N–O and N–S	C4H3NS3, H2NO and HO
Pc1cc2ccc3c(P)cc(P)c4ccc(c1P)c2c34	4000	P–H	C16H13P4 and H
O=[N+]([O-])[SiH]1O[SiH]([SiH2]BBF)O[SiH](C(F)(F)SC2CCCCC2)O1	3200	B–B, 2 B–H, C–F, C–Si, N–Si and Si–H	C7H11FS, BSi4H6NO5F, BF and H
[N-]=[N+]=NC1CC(BC=O)CC(CCC[SiH3])C1	1800	B–C and C–H	C9H20BN3Si and CO (carbon monoxide)
[N-]=[N+]=NPCC12CC3CC(C1)CC(CPN=[N+]=[N-])(C3)C2	4000	2 C–C, C–H, N=N, N–P and P–H	C12H18NP2, N3, N2 and H2
CC(C)C(C)(C)BCNBO	4000	B–C, 2 C–C and N–H	C5H11B, CH4BNO, CH3 and H
B(C1CC1)C1CCCC(BC2CC2)C1	3200	B–C and 2 C–C	C10H18B2 and C2H4
O=C(NF)P1(C(=O)NF)=NP(C(=O)NF)(C(=O)NF)=NP(C(=O)NF)(C(=O)NF)=N1	2500	3 C–P, 4 F–N and 2 N–H	C4H2F2N7O4P3, 2 CHNO, 2 HF (hydrogen fluoride) and 2 F
NS[SiH2]N=Nc1ccc2c(c1)C1(N=N[SiH2]SN)c3ccccc3C2(N=N[SiH2]SN)c2ccccc21	2500	C–N and N–Si	C20H19N6S2Si2, SiH4NS and N2
PC#CC1CCC1C#CP	3200	2 C–C	C6H6P2 and C2H4
[N-]=[N+]=NC([SiH2]SS)C(=O)OC(F)(F)[SiH3]	3200	C–C, 2 C–F, C–H, C–O, 2 C–Si, N=N, Si–H and S–S	SiH3S2, SiH2F2, CHN, N2, 2 CO (carbon monoxide) and H
FC12C3C4(F)C1(F)C1C2(F)C3(F)C14F	none up to 4000	none	C8H2F6
BrC1COCCOC(PC2CCCCC2)CO1	2500	Br–C, C–O and C–P	C6H10O3, C6H12P and Br
N/C=C/c1ccc(CC2CC23CC3P)cc1	4000	3 C–C	C11H13N and C3H5P
COC#CC1C(P)CC1BC(F)(F)F	1800	B–C and C–F	C7H11BFOP and CF2 (difluorocarbene)

---

| SMILES | first breaks at (K) | bonds broken | pieces |
| --- | --- | --- | --- |
| CC(C)(C)NNP1(c2ccc(C(C)(C)C)cc2)=N[PH](SC(=O)Nc2ccccc2)=NP(NO)(c2ccccc2)=N1 | 3200 | C–P and N–P | C13H14N5O2P3S, C10H13 and C4H11N2 |
| ONC12CC(NO)(C1)C2 | 2500 | C–C and N–O | C5H9N2O and HO |
| [N-]=[N+]=NC#CCC12CC(c3sc(C45CC(CC#CN=[N+]=[N-])(C4)C5)c(C45CC(CC#CN=[N+]=[N-])(C4)C5)c3C34CC(CC#CN=[N+]=[N-])(C3)C4)(C1)C2 | 2500 | 9 C–C, C–H and 3 N=N | C24H22N3S, C6H6N, 2 C3H2N and 3 N2 (nitrogen) |
| C[SiH]1O[SiH](N=NBr)O[Si](N=[N+]=[N-])(OO[SiH2]C23CC(S)(C2)C3)O1 | 1000 | Br–N and N–Si | C6H14BrN3O5SSi4 and N2 |
| CO[SiH2]NC(=O)c1sc(C(=O)N[SiH2]OC)c(C(=O)N[SiH2]OC)c1C(=O)N[SiH2]OC | none up to 4000 | none | C12H24N4O8SSi4 |
| FC(F)(F)PC12C3(PC(F)(F)F)C4(PC(F)(F)F)C1(PC(F)(F)F)C1(PC(F)(F)F)C2(PC(F)(F)F)C3(PC(F)(F)F)C41PC(F)(F)F | 3200 | 6 C–C, C–F, 2 C–P and P–H | C10H4F12P4, C4H2F6P2 and 2 CHF3P |
| O=CC1CC(C(=O)O)CC(C(F)(F)B[SiH2]NO)C1 | 2500 | B–H, B–Si, C–C, 2 C–F and C–H | C8H10O3 and CH6BF2NOSi |
| C1CC1P1(C2CC2)=N[PH2]=N[PH2]=N1 | 4000 | C–C, C–H and 2 P–H | C6H12N3P3 and 2 H |